Deprotonation enthalpies, computed (isolated molecules, 298.15 K, machine-learned potential, ±0.02 eV)

C#Cc1nc(OC)co1:

ion formed: atom, deprotonation enthalpy (eV)
[C-]#Cc1nc(OC)co1: C, 15.676

C#Cc1nc(SC)co1:

[C-]#Cc1nc(SC)co1: C, 15.580